Enthalpies of isomers (calculated, isolated molecules, 298.15 K, ±0.008 eV)

C4H7ClS

isomer	enthalpy above the lowest of these (eV)
S[C@@H]1CC[C@H]1Cl	0.000
S[C@@H]1CC[C@@H]1Cl	0.056

C6H14FNSi

isomer	enthalpy above the lowest of these (eV)
C/N=C(\F)C[Si](C)(C)C	0.000
C/N=C(/F)C[Si](C)(C)C	0.067